**Bonds broken and formed, computed (gas phase, 298.15 K, bond dissociation enthalpies in kJ/mol, ±2 kJ/mol)**

CC(C)(C)CNCC(N)=O + OO → CC(C)(C)CNCO + NC(=O)O; broken C-C in CC(C)(C)CNCC(N)=O 343, O-O in OO 210; formed C-O in CC(C)(C)CNCO 383, C-O in NC(=O)O 457; ΔH 553 - 840 = -287 kJ/mol